A relaxed molecule: calculated positions (Å); atoms in the order of the SMILES, hydrogens last

## O=C(O)Cc1cccnc1CCl

{"atoms": ["O", "C", "O", "C", "C", "C", "C", "C", "N", "C", "C", "Cl", "H", "H", "H", "H", "H", "H", "H", "H"],
 "positions": [[-0.48, 1.2, -2.16], [-1.46, 0.87, -1.55], [-2.71, 1.16, -1.96], [-1.49, 0.08, -0.26], [-0.17, 0.08, 0.46], [0.01, 0.89, 1.57], [1.23, 0.88, 2.24], [2.23, 0.04, 1.77], [2.07, -0.75, 0.7], [0.9, -0.73, 0.07], [0.81, -1.65, -1.12], [-0.2, -3.09, -0.74], [-2.62, 1.63, -2.8], [-1.8, -0.93, -0.53], [-2.27, 0.49, 0.37], [-0.79, 1.53, 1.91], [1.4, 1.5, 3.11], [3.19, -0.01, 2.26], [1.8, -2.01, -1.36], [0.36, -1.17, -1.98]]}